**Proton affinities (calculated, gas phase, 298.15 K, machine-learned potential, ±0.02 eV)**

C=CC(CO)OC(=O)CBr

ion formed,atom,proton affinity (eV)
C=CC(CO)OC(=[OH+])CBr,O,8.926
C=CC(CO)[OH+]C(=O)CBr,O,8.186

C=CC(CO)OC(=O)CC#CC

ion formed,atom,proton affinity (eV)
C=CC(CO)OC(=[OH+])CC#CC,O,9.048
C=CC(CO)[OH+]C(=O)CC#CC,O,8.354

C=CC(CO)OC(=O)CC#N

ion formed,atom,proton affinity (eV)
C=CC(CO)OC(=[OH+])CC#N,O,8.673
C=CC(CO)OC(=O)CC#[NH+],N,8.212
C=CC(CO)[OH+]C(=O)CC#N,O,7.734

C=CC(CO)OC(=O)CCC

ion formed,atom,proton affinity (eV)
C=CC(CO)OC(=[OH+])CCC,O,9.155
C=CC(CO)[OH+]C(=O)CCC,O,8.232

C=CC(COC)OC(=O)CCC

ion formed,atom,proton affinity (eV)
C=CC(COC)OC(=[OH+])CCC,O,9.344
C=CC(COC)[OH+]C(=O)CCC,O,8.510

C=CC(COC)OC(=O)CCC#N

ion formed,atom,proton affinity (eV)
C=CC(C[OH+]C)OC(=O)CCC#N,O,9.164
C=CC(COC)OC(=[OH+])CCC#N,O,9.055
C=CC(COC)OC(=O)CCC#[NH+],N,8.531
C=CC(COC)[OH+]C(=O)CCC#N,O,8.000